Conformers, computed (gas phase, atoms numbered as in the SMILES, hydrogens last, machine-learned potential, ±0.4 kJ/mol):

O=C[C@H]1CCCOC1

| conformer | shape | energy above the lowest (kJ/mol) |
| --- | --- | --- |
| 1 | O1-C2-C3-C4 13°; C2 on C3 axial | 0.0 |
| 2 | O1-C2-C3-C4 -122°; C2 on C3 equatorial | 1.6 |
| 3 | O1-C2-C3-C4 119°; C2 on C3 equatorial | 5.0 |
| 4 | O1-C2-C3-C4 -117° | 22.7 |

O=C(O)C[C@H]1C=CCC[C@H]1B(O)O

| conformer | shape | energy above the lowest (kJ/mol) |
| --- | --- | --- |
| 1 | O1-C2-O3-H14 2°; O1-C2-C4-C5 -83°; C2-C4-C5-C6 -63°; C9-C10-B11-O12 56°; C10-B11-O12-H25 4°; hydrogen bond O12-H···O1 1.84 Å | 0.0 |
| 2 | O1-C2-O3-H14 1°; O1-C2-C4-C5 -80°; C2-C4-C5-C6 -61°; C9-C10-B11-O12 -125°; C10-B11-O12-H25 1°; hydrogen bond O13-H···O1 1.88 Å | 11.7 |
| 3 | O1-C2-O3-H14 0°; O1-C2-C4-C5 -99°; C2-C4-C5-C6 64°; C9-C10-B11-O12 -93°; C10-B11-O12-H25 -3° | 16.6 |
| 4 | O1-C2-O3-H14 -1°; O1-C2-C4-C5 98°; C2-C4-C5-C6 -175°; C9-C10-B11-O12 104°; C10-B11-O12-H25 180° | 23.1 |
| 5 | O1-C2-O3-H14 -2°; O1-C2-C4-C5 -54°; C2-C4-C5-C6 144°; C9-C10-B11-O12 -177°; C10-B11-O12-H25 -179° | 28.1 |

O=C(O)C[C@H]1C=CCC[C@@H]1B(O)O

| conformer | shape | energy above the lowest (kJ/mol) |
| --- | --- | --- |
| 1 | O1-C2-O3-H14 -1°; O1-C2-C4-C5 -17°; C2-C4-C5-C6 164°; C9-C10-B11-O12 -93°; C10-B11-O12-H25 3° | 0.0 |
| 2 | O1-C2-O3-H14 169°; O1-C2-C4-C5 -110°; C2-C4-C5-C6 -79°; C9-C10-B11-O12 -24°; C10-B11-O12-H25 -179°; hydrogen bond O13-H···O1 1.95 Å | 1.3 |
| 3 | O1-C2-O3-H14 -1°; O1-C2-C4-C5 -129°; C2-C4-C5-C6 55°; C9-C10-B11-O12 -90°; C10-B11-O12-H25 3° | 3.3 |

C=COC(=O)c1nc(F)c2c(n1)N[C@H](NN)C[C@@H]2Cl

| conformer | shape | energy above the lowest (kJ/mol) |
| --- | --- | --- |
| 1 | C1-C2-O3-C4 -180°; C2-O3-C4-O5 0°; O3-C4-C6-N7 -3°; N13-C14-N15-N16 54°; C14-N15-N16-H26 -94° | 0.0 |
| 2 | C1-C2-O3-C4 -179°; C2-O3-C4-O5 0°; O3-C4-C6-N7 -5°; N13-C14-N15-N16 52°; C14-N15-N16-H26 80° | 9.1 |
| 3 | C1-C2-O3-C4 -178°; C2-O3-C4-O5 1°; O3-C4-C6-N7 5°; N13-C14-N15-N16 71°; C14-N15-N16-H26 93° | 10.5 |
| 4 | C1-C2-O3-C4 179°; C2-O3-C4-O5 0°; O3-C4-C6-N7 0°; N13-C14-N15-N16 55°; C14-N15-N16-H26 -101° | 16.4 |
| 5 | C1-C2-O3-C4 -179°; C2-O3-C4-O5 -1°; O3-C4-C6-N7 -1°; N13-C14-N15-N16 -53°; C14-N15-N16-H26 28° | 20.4 |